**Calculated heats of reaction (isolated molecules, 298.15 K, ±0.5 kcal/mol)**

reaction: type | heat of reaction (kcal/mol) | ΔG (kcal/mol) | log10 K
CN(C)C(C)(C)CS + C → CC(C)N(C)C + CCS: exchange of groups with methane | 4.6 | 1.7 | -1.2
CN(C)C(C)(C)CS + ClCl → CN(CCl)C(C)(C)CS + Cl: chlorination of a saturated carbon | -33.0 | -32.5 | 23.8
CN(C)C(C)(C)CS + C → CC + CC(CS)N(C)C: exchange of groups with methane | 3.3 | 1.8 | -1.3
CN(C)C(C)(C)CS + ClCl → CN(C)C(C)(C)C(S)Cl + Cl: chlorination of a saturated carbon | -25.8 | -24.7 | 18.1
O=CCNCS + C → CC=O + CNCS: exchange of groups with methane | 3.0 | 1.0 | -0.7
O=CCNCS + NO → ON=CCNCS + O: oxime formation | -12.7 | -10.7 | 7.8
O=CCNCS + CN → CN=CCNCS + O: imine formation with methylamine | -5.5 | -3.8 | 2.8
O=CCNCS + OO → O=C(O)CNCS + O: oxidation of the C(=O)-H group with hydrogen peroxide | -88.7 | -87.0 | 63.8